Calculated bond strengths of O=[N+]([O-])COO (isolated molecules, 298.15 K, some bonds left out, ±0.4 kcal/mol)

{"bond": "O-O", "radicals_formed": "[O]C[N+](=O)[O-] + [OH] (hydroxyl radical)", "bond_dissociation_enthalpy_kcal_per_mol": 46.4}
{"bond": "C-O", "radicals_formed": "[CH2][N+](=O)[O-] + [O]O", "bond_dissociation_enthalpy_kcal_per_mol": 71.4}
{"bond": "O-H", "radicals_formed": "[O]OC[N+](=O)[O-] + [H] (hydrogen atom)", "bond_dissociation_enthalpy_kcal_per_mol": 93.8}